Tautomeric equilibria, computed (isolated molecules, 298.15 K, ±0.014 to 0.04 eV)

tautomer A	tautomer B	ΔH (A to B) (eV)	ΔG (A to B) (eV)	B at equilibrium (%)
CC(=O)NC(=Cc1nn[nH]n1)c1cnc(C)c2c1CC(C(=O)O)O2	CC(=O)N=C(Cc1nnn[nH]1)c1cnc(C)c2c1CC(C(=O)O)O2	0.245	0.254	<1
CC(=O)NC(=Cc1nn[nH]n1)c1cnc(C)c2c1CC(C(=O)O)O2	CC(O)=NC(=Cc1nnn[nH]1)c1cnc(C)c2c1CC(=C(O)O)O2	1.543	1.508	<1
CC(=O)NC(=Cc1nn[nH]n1)c1cnc(C)c2c1CC(C(=O)O)O2	C=C(O)N=C(C=C1NN=NN1)c1cnc(C)c2c1CC(C(=O)O)O2	1.658	1.675	<1
CC(=O)NC(=Cc1nn[nH]n1)c1cnc(C)c2c1CC(C(=O)O)O2	CC(O)=NC(=Cc1nn[nH]n1)c1cnc(C)c2c1CC(=C(O)O)O2	1.533	1.498	<1
CC(C)CC(CO)C(=O)NCBr	CC(C)CC(CO)C(O)=NCBr	0.656	0.657	<1
CC(C)CC(CO)C(=O)NCBr	CC(C)CC(CO)=C(O)NCBr	0.954	0.976	<1
CC(=O)ON=CS(C)=O	C=C(O)ON=CS(C)=O	0.964	0.973	<1
NCC(=O)C(=O)c1ccncc1	N=CC(=O)C(O)=C1C=CNC=C1	0.518	0.575	<1
NCC(=O)C(=O)c1ccncc1	NC=C(O)C(=O)c1ccncc1	-0.318	-0.270	>99
NCC(=O)C(=O)c1ccncc1	N=CC(=O)C(O)c1ccncc1	0.222	0.261	<1
NCC(=O)C(=O)c1ccncc1	N=CC(O)C(=O)c1ccncc1	0.137	0.182	<1
Sc1cncnc1	S=C1C=NC=NC1	1.159	1.174	<1
COC(=O)C1CCCN1	COC(O)=C1CCCN1	1.117	1.092	<1